## Computed conformers (gas phase, atoms numbered as in the SMILES, hydrogens last, machine-learned potential, ±0.4 kJ/mol)

### S=C(NCl)Nc1ccncc1

conformer: shape | energy above the lowest (kJ/mol)
- 1: S1-C2-N3-Cl4 154°; S1-C2-N5-C6 -1°; C2-N5-C6-C7 -173° | 0.0
- 2: S1-C2-N3-Cl4 -135°; S1-C2-N5-C6 -154°; C2-N5-C6-C7 -166° | 9.1
- 3: S1-C2-N3-Cl4 13°; S1-C2-N5-C6 173°; C2-N5-C6-C7 151° | 18.7
- 4: S1-C2-N3-Cl4 -7°; S1-C2-N5-C6 9°; C2-N5-C6-C7 -156° | 25.4

### S=C(NOc1ccccc1)NC1CCC1

- 1: S1-C2-N3-O4 160°; C2-N3-O4-C5 114°; N3-O4-C5-C6 -7°; S1-C2-N11-C12 -1°; C2-N11-C12-C13 170° | 0.0
- 2: S1-C2-N3-O4 -159°; C2-N3-O4-C5 -116°; N3-O4-C5-C6 8°; S1-C2-N11-C12 -1°; C2-N11-C12-C13 172° | 0.0
- 3: S1-C2-N3-O4 158°; C2-N3-O4-C5 116°; N3-O4-C5-C6 177°; S1-C2-N11-C12 2°; C2-N11-C12-C13 88° | 0.1
- 4: S1-C2-N3-O4 -159°; C2-N3-O4-C5 -111°; N3-O4-C5-C6 8°; S1-C2-N11-C12 0°; C2-N11-C12-C13 -79° | 5.2
- 5: S1-C2-N3-O4 -159°; C2-N3-O4-C5 -114°; N3-O4-C5-C6 8°; S1-C2-N11-C12 -1°; C2-N11-C12-C13 177° | 6.3

### S=C(NOc1ccccc1)NOc1ccccc1

- 1: S1-C2-N3-O4 -145°; C2-N3-O4-C5 -126°; N3-O4-C5-C6 5°; S1-C2-N11-O12 -144°; C2-N11-O12-C13 -126° | 0.0
- 2: S1-C2-N3-O4 17°; C2-N3-O4-C5 -99°; N3-O4-C5-C6 -6°; S1-C2-N11-O12 -159°; C2-N11-O12-C13 -112° | 8.1
- 3: S1-C2-N3-O4 16°; C2-N3-O4-C5 -101°; N3-O4-C5-C6 -7°; S1-C2-N11-O12 -160°; C2-N11-O12-C13 -112° | 8.1
- 4: S1-C2-N3-O4 -160°; C2-N3-O4-C5 -114°; N3-O4-C5-C6 8°; S1-C2-N11-O12 -22°; C2-N11-O12-C13 101° | 10.7

### S=C(NS)NC1CCC1

- 1: S1-C2-N3-S4 -179°; C2-N3-S4-H11 87°; S1-C2-N5-C6 -1°; C2-N5-C6-C7 82° | 0.0
- 2: S1-C2-N3-S4 -179°; C2-N3-S4-H11 87°; S1-C2-N5-C6 -2°; C2-N5-C6-C7 -78° | 5.7
- 3: S1-C2-N3-S4 176°; C2-N3-S4-H11 -84°; S1-C2-N5-C6 3°; C2-N5-C6-C7 -177° | 5.7
- 4: S1-C2-N3-S4 178°; C2-N3-S4-H11 -85°; S1-C2-N5-C6 2°; C2-N5-C6-C7 -57° | 9.3

### S=C(NS)NCc1ccccc1

- 1: S1-C2-N3-S4 -180°; C2-N3-S4-H14 88°; S1-C2-N5-C6 2°; C2-N5-C6-C7 105°; N5-C6-C7-C8 -60° | 0.0
- 2: S1-C2-N3-S4 -177°; C2-N3-S4-H14 84°; S1-C2-N5-C6 -4°; C2-N5-C6-C7 -103°; N5-C6-C7-C8 -117° | 0.0
- 3: S1-C2-N3-S4 177°; C2-N3-S4-H14 -84°; S1-C2-N5-C6 3°; C2-N5-C6-C7 -173°; N5-C6-C7-C8 -94° | 1.1
- 4: S1-C2-N3-S4 1°; C2-N3-S4-H14 -61°; S1-C2-N5-C6 -165°; C2-N5-C6-C7 -76°; N5-C6-C7-C8 -36° | 20.1

### S=C(NS)NOc1ccccc1

- 1: S1-C2-N3-S4 -4°; C2-N3-S4-H14 69°; S1-C2-N5-O6 -161°; C2-N5-O6-C7 -115°; N5-O6-C7-C8 7° | 0.0
- 2: S1-C2-N3-S4 4°; C2-N3-S4-H14 -78°; S1-C2-N5-O6 -159°; C2-N5-O6-C7 -117°; N5-O6-C7-C8 6° | 0.9
- 3: S1-C2-N3-S4 5°; C2-N3-S4-H14 -78°; S1-C2-N5-O6 -157°; C2-N5-O6-C7 -120°; N5-O6-C7-C8 7° | 1.0
- 4: S1-C2-N3-S4 -174°; C2-N3-S4-H14 -88°; S1-C2-N5-O6 24°; C2-N5-O6-C7 -104°; N5-O6-C7-C8 -174° | 9.1